Vibrations (calculated, gas phase, harmonic)

CC(=O)C[C@@H](O)CC(=O)C[Si](C)(C)C, C10H20O3Si

Harmonic vibrations (cm^-1): 15, 32, 36, 49, 93, 99, 103, 129, 143, 157, 164, 166, 186, 205, 212, 216, 234, 255, 289, 343, 380, 444, 461, 480, 535, 588, 606, 613, 639, 679, 689, 704, 710, 725, 767, 805, 832, 859, 864, 872, 875, 900, 906, 955, 988, 1058, 1071, 1096, 1131, 1135, 1186, 1210, 1225, 1250, 1291, 1296, 1298, 1304, 1362, 1373, 1395, 1406, 1441, 1453, 1455, 1456, 1458, 1461, 1469, 1469, 1473, 1476, 1478, 1486, 1727, 1766, 3018, 3025, 3028, 3029, 3030, 3035, 3046, 3046, 3075, 3098, 3103, 3110, 3112, 3113, 3114, 3115, 3116, 3120, 3164, 3747
Zero-point energy: 750 kJ/mol
Entropy at 298.15 K (vibrations below 60 cm^-1 counted as 60): 588.5 J/(mol K)
Rotational constants (GHz): 0.893, 0.326, 0.266

CC(=O)C[C@@H](O)CC(=O)Cc1ccc(N)cc1, C13H17NO3

Harmonic vibrations (cm^-1): 8, 25, 34, 58, 72, 78, 104, 120, 141, 184, 207, 260, 279, 299, 318, 347, 380, 402, 416, 431, 444, 463, 497, 510, 575, 584, 610, 633, 639, 653, 733, 772, 818, 831, 836, 842, 856, 868, 904, 951, 954, 975, 978, 990, 1034, 1068, 1076, 1098, 1102, 1138, 1145, 1188, 1200, 1204, 1221, 1234, 1252, 1295, 1300, 1307, 1341, 1358, 1359, 1382, 1398, 1407, 1436, 1457, 1468, 1472, 1474, 1480, 1486, 1557, 1632, 1657, 1675, 1760, 1761, 3022, 3034, 3040, 3044, 3057, 3079, 3083, 3117, 3120, 3164, 3167, 3169, 3183, 3185, 3568, 3670, 3770
Zero-point energy: 742 kJ/mol
Entropy at 298.15 K (vibrations below 60 cm^-1 counted as 60): 564.1 J/(mol K)
Rotational constants (GHz): 0.641, 0.256, 0.218

CC(=O)CC(O)O, C4H8O3

Harmonic vibrations (cm^-1): 44, 119, 173, 207, 322, 330, 400, 459, 509, 556, 631, 711, 809, 888, 938, 995, 1022, 1105, 1110, 1198, 1217, 1267, 1339, 1378, 1403, 1417, 1468, 1476, 1484, 1503, 1758, 3040, 3061, 3077, 3112, 3134, 3166, 3688, 3837
Zero-point energy: 325 kJ/mol
Entropy at 298.15 K (vibrations below 60 cm^-1 counted as 60): 362.1 J/(mol K)
Rotational constants (GHz): 4.244, 2.032, 1.728

CC(=O)C[C@@H](O)[S@@](C)=O, C5H10O3S

Harmonic vibrations (cm^-1): 33, 54, 86, 108, 167, 206, 226, 269, 305, 348, 351, 466, 479, 544, 588, 621, 638, 709, 854, 860, 952, 958, 970, 1038, 1065, 1102, 1138, 1178, 1195, 1235, 1326, 1331, 1392, 1409, 1455, 1460, 1463, 1472, 1474, 1486, 1766, 3036, 3046, 3046, 3078, 3114, 3117, 3154, 3164, 3166, 3513
Zero-point energy: 396 kJ/mol
Entropy at 298.15 K (vibrations below 60 cm^-1 counted as 60): 431.7 J/(mol K)
Rotational constants (GHz): 2.374, 0.869, 0.795